## Calculated isomers (gas phase, 298.15 K)

### C9H12F3NO (±0.01 eV)

isomer: ΔH relative to the lowest isomer listed (eV)
C=C[C@@H](C[C@@H](C=C)C(F)(F)F)C(N)=O: 0.007
C=C[C@H](C[C@@H](C=C)C(F)(F)F)C(N)=O: 0.000

### C8H13Cl (±0.018 eV)

Cl[C@H]1C[C@@H]2CCC[C@H]1C2: 0.000
CC#C[C@H](Cl)CC(C)C: 1.791
C=CCC[C@H](Cl)CC=C: 1.428

### C5H6F3NO2 (±0.02 eV)

NC(=O)CC(=O)CC(F)(F)F: 0.000
NCC(=O)C(=O)CC(F)(F)F: 1.010
CC(=O)C/N=C\OC(F)(F)F: 1.194
NCC(=O)/C=C(\O)C(F)(F)F: 0.982
N/C(O)=C/C(=O)CC(F)(F)F: 0.060
O=CCNC(=O)CC(F)(F)F: 0.394

### C10H11FO (±0.01 eV)

CO/C=C/Cc1ccc(F)cc1: 0.000
CO/C=C\Cc1ccc(F)cc1: 0.050

### C7H12FNO2 (±0.009 eV)

C[C@]1([N+](=O)[O-])CCC[C@H](F)C1: 0.000
C[C@]1([N+](=O)[O-])CCC[C@@H](F)C1: 0.048

### C10H11Cl (±0.009 eV)

Cc1ccc(/C=C/CCl)cc1: 0.000
Cc1ccc(/C=C\CCl)cc1: 0.060

### C6H5F3O4 (±0.02 eV)

O=C(O)[C@H]1C[C@H](C(F)(F)F)C(=O)O1: 0.086
O=C(O)/C=C/C(=O)OCC(F)(F)F: 0.669
O=C(CC(=O)[C@H]1CO1)OC(F)(F)F: 2.055
O=C(O)[C@H]1C[C@H](C(F)(F)F)OC1=O: 0.000
O=CCC(=O)C(=O)COC(F)(F)F: 1.821
O=C(/C=C(\O)C(=O)O)CC(F)(F)F: 0.540
CC(=O)C(=O)CC(=O)OC(F)(F)F: 0.881
CC(=O)CC(=O)C(=O)OC(F)(F)F: 1.045

### C12H18N2O (±0.03 eV)

OCN1CCN(Cc2ccccc2)CC1: 0.358
CN(C)COC(=N)CCc1ccccc1: 0.220
CN(C)[C@H]1CN(c2ccccc2)CCO1: 0.719
CC(C)(C)CC(=N)OCc1ccncc1: 0.000
CN(C)CC(=N)OCCc1ccccc1: 0.375
NCN1CCO[C@H](Cc2ccccc2)C1: 0.417
CON1CCN(Cc2ccccc2)CC1: 1.913
Cc1ccc(COC(=N)CN(C)C)cc1: 0.339